## Acidities, computed (gas phase, 298.15 K, from a machine-learned potential, ±2 kJ/mol)

### CC(C)c1coc(C(=O)O)n1

ion formed,atom,deprotonation enthalpy (kJ/mol)
CC(C)c1coc(C(=O)[O-])n1,O,1407

### CC(OB(OC#N)c1cn(C=O)cn1)C(C#N)[N+](=O)[O-]

ion formed,atom,deprotonation enthalpy (kJ/mol)
CC(OB(OC#N)c1cn(C=O)cn1)[C-](C#N)[N+](=O)[O-],C,1302

### CCCNS(=O)(=O)c1cccc(C=O)c1

ion formed,atom,deprotonation enthalpy (kJ/mol)
CCC[N-]S(=O)(=O)c1cccc(C=O)c1,N,1408

### O=Cc1cnc(S)nc1

ion formed,atom,deprotonation enthalpy (kJ/mol)
O=Cc1cnc([S-])nc1,S,1369